**Computed conformers (gas phase, atoms numbered as in the SMILES, hydrogens last, ±0.004 eV)**

CSC/N=C/CCl:

{"conformer": "1", "shape": "C1-S2-C3-N4 73°; S2-C3-N4-C5 7°; N4-C5-C6-Cl7 124°", "delta_e_ev": 0.000}
{"conformer": "2", "shape": "C1-S2-C3-N4 -67°; S2-C3-N4-C5 -114°; N4-C5-C6-Cl7 126°", "delta_e_ev": 0.039}
{"conformer": "3", "shape": "C1-S2-C3-N4 -66°; S2-C3-N4-C5 -115°; N4-C5-C6-Cl7 125°", "delta_e_ev": 0.040}
{"conformer": "4", "shape": "C1-S2-C3-N4 66°; S2-C3-N4-C5 117°; N4-C5-C6-Cl7 125°", "delta_e_ev": 0.049}

CSC/N=C/CO:

{"conformer": "1", "shape": "C1-S2-C3-N4 66°; S2-C3-N4-C5 114°; N4-C5-C6-O7 0°; C5-C6-O7-H16 0°; hydrogen bond O7-H···N4 2.04 Å", "delta_e_ev": 0.000}
{"conformer": "2", "shape": "C1-S2-C3-N4 -175°; S2-C3-N4-C5 -109°; N4-C5-C6-O7 1°; C5-C6-O7-H16 -2°; hydrogen bond O7-H···N4 2.05 Å", "delta_e_ev": 0.088}
{"conformer": "3", "shape": "C1-S2-C3-N4 -66°; S2-C3-N4-C5 -114°; N4-C5-C6-O7 125°; C5-C6-O7-H16 -67°", "delta_e_ev": 0.132}

CSC/N=C\CO:

{"conformer": "1", "shape": "C1-S2-C3-N4 59°; S2-C3-N4-C5 73°; N4-C5-C6-O7 -95°; C5-C6-O7-H16 67°", "delta_e_ev": 0.000}
{"conformer": "2", "shape": "C1-S2-C3-N4 54°; S2-C3-N4-C5 77°; N4-C5-C6-O7 0°; C5-C6-O7-H16 -62°", "delta_e_ev": 0.041}
{"conformer": "3", "shape": "C1-S2-C3-N4 180°; S2-C3-N4-C5 -80°; N4-C5-C6-O7 1°; C5-C6-O7-H16 57°", "delta_e_ev": 0.083}
{"conformer": "4", "shape": "C1-S2-C3-N4 62°; S2-C3-N4-C5 90°; N4-C5-C6-O7 67°; C5-C6-O7-H16 62°", "delta_e_ev": 0.118}

CSC/N=C/CS(C)(=O)=O:

{"conformer": "1", "shape": "C1-S2-C3-N4 75°; S2-C3-N4-C5 -104°; N4-C5-C6-S7 -92°; C5-C6-S7-C8 71°", "delta_e_ev": 0.000}
{"conformer": "2", "shape": "C1-S2-C3-N4 -69°; S2-C3-N4-C5 -113°; N4-C5-C6-S7 -106°; C5-C6-S7-C8 64°", "delta_e_ev": 0.052}
{"conformer": "3", "shape": "C1-S2-C3-N4 66°; S2-C3-N4-C5 114°; N4-C5-C6-S7 -104°; C5-C6-S7-C8 70°", "delta_e_ev": 0.091}
{"conformer": "4", "shape": "C1-S2-C3-N4 -177°; S2-C3-N4-C5 -108°; N4-C5-C6-S7 -108°; C5-C6-S7-C8 65°", "delta_e_ev": 0.152}

CSC/N=C\CS(C)(=O)=O:

{"conformer": "1", "shape": "C1-S2-C3-N4 60°; S2-C3-N4-C5 82°; N4-C5-C6-S7 -133°; C5-C6-S7-C8 65°", "delta_e_ev": 0.000}
{"conformer": "2", "shape": "C1-S2-C3-N4 62°; S2-C3-N4-C5 80°; N4-C5-C6-S7 91°; C5-C6-S7-C8 56°", "delta_e_ev": 0.043}
{"conformer": "3", "shape": "C1-S2-C3-N4 62°; S2-C3-N4-C5 78°; N4-C5-C6-S7 119°; C5-C6-S7-C8 -65°", "delta_e_ev": 0.044}
{"conformer": "4", "shape": "C1-S2-C3-N4 -172°; S2-C3-N4-C5 -82°; N4-C5-C6-S7 133°; C5-C6-S7-C8 -64°", "delta_e_ev": 0.065}
{"conformer": "5", "shape": "C1-S2-C3-N4 -68°; S2-C3-N4-C5 110°; N4-C5-C6-S7 109°; C5-C6-S7-C8 -64°", "delta_e_ev": 0.077}

ClC/C=N/CBr:

{"conformer": "1", "shape": "Cl1-C2-C3-N4 -126°; C3-N4-C5-Br6 110°", "delta_e_ev": 0.000}
{"conformer": "2", "shape": "Cl1-C2-C3-N4 126°; C3-N4-C5-Br6 112°", "delta_e_ev": 0.011}